# Computed bonds broken and formed (gas phase, 298.15 K, bond dissociation enthalpies in kcal/mol, from a machine-learned potential, ±0.5 kcal/mol)

COCC=NCC(N)=O + hydrogen ([H][H]) → dimethyl ether (COC) + C=NCC(N)=O; broken C-C in COCC=NCC(N)=O 86.7, H-H in hydrogen ([H][H]) 104.1; formed C-H in dimethyl ether (COC) 96.1, C-H in C=NCC(N)=O 98.5; ΔH 190.8 - 194.6 = -3.8 kcal/mol

CN(C)C1CCC1N + hydrogen chloride (Cl) → CN(C)C1CCC1(N)Cl + hydrogen ([H][H]); broken C-H in CN(C)C1CCC1N 94.3, Cl-H in hydrogen chloride (Cl) 103.0; formed C-Cl in CN(C)C1CCC1(N)Cl 83.2, H-H in hydrogen ([H][H]) 104.1; ΔH 197.3 - 187.3 = 10.0 kcal/mol

CP(C)COC(=O)CF + ammonia (N) → NCOC(=O)CF + CPC; broken C-P in CP(C)COC(=O)CF 71.7, N-H in ammonia (N) 107.2; formed C-N in NCOC(=O)CF 91.1, P-H in CPC 80.1; ΔH 178.9 - 171.2 = 7.7 kcal/mol